Isomers of C11H18F3N3O4S (calculated, isolated molecules, 298.15 K, ±0.3 kcal/mol)

| isomer | relative enthalpy (kcal/mol) |
| --- | --- |
| CC(=O)[C@H]1[C@H](OC(F)(F)F)CN[C@H]2CCN[C@]12CS(N)(=O)=O | 3.1 |
| CC(=O)[C@H]1[C@H](OC(F)(F)F)CN[C@@H]2CCN[C@@]21CS(N)(=O)=O | 0.0 |
| CC(=O)[C@H]1[C@H](OC(F)(F)F)CN[C@H]2CCN[C@@]12CS(N)(=O)=O | 0.8 |
| CC(=O)[C@H]1[C@H](OC(F)(F)F)CN[C@@H]2CCN[C@]21CS(N)(=O)=O | 4.2 |